Geometry and vibrations (computed, isolated molecules, Å, at the energy minimum)

**CC(C)(C)C[P@@H]O, C5H13OP**

20
CC(C)(C)C[P@@H]O
C -0.9407 0.2720 1.7164
C -0.0782 -0.1556 0.5305
C 1.2407 -0.7240 1.0488
C -0.8174 -1.2290 -0.2659
C 0.1881 1.0828 -0.3392
P 1.0791 0.7889 -1.9180
O -0.2089 0.5788 -2.9400
H -1.1374 -0.5751 2.3752
H -1.8989 0.6684 1.3775
H -0.4408 1.0464 2.3004
H 1.0592 -1.5989 1.6743
H 1.7721 0.0160 1.6496
H 1.8913 -1.0242 0.2269
H -1.0743 -2.0682 0.3820
H -1.7363 -0.8344 -0.7004
H -0.1988 -1.6148 -1.0780
H 0.7959 1.7954 0.2283
H -0.7523 1.5854 -0.5834
H 1.3032 2.1618 -2.1727
H -0.0459 -0.1718 -3.5122

Vibrational wavenumbers, cm⁻¹: 69, 111, 188, 202, 236, 272, 288, 295, 323, 356, 389, 405, 453, 680, 765, 800, 822, 865, 943, 950, 955, 961, 984, 1035, 1057, 1110, 1148, 1212, 1287, 1305, 1313, 1401, 1403, 1424, 1442, 1485, 1490, 1492, 1511, 1513, 1523, 2380, 3011, 3021, 3023, 3028, 3066, 3096, 3098, 3101, 3102, 3108, 3109, 3873
Zero-point energy: 4.741 eV
Entropy at 298.15 K (vibrations below 60 cm^-1 counted as 60): 394.3 J/(mol K)
Rotational constants (GHz): 3.535, 1.296, 1.218

**CO[C@@]1(F)CCC[C@@H]2CCS[C@@H]21, C9H15FOS**

27
CO[C@@]1(F)CCC[C@@H]2CCS[C@@H]21
C -2.1508 -0.1055 2.5336
O -1.8062 -0.2490 1.1630
C -0.9792 0.7363 0.6409
F -1.6779 1.9430 0.6560
C 0.3054 0.9371 1.4150
C 1.1433 -0.3344 1.3622
C 1.4720 -0.6790 -0.0853
C 0.2214 -0.8491 -0.9490
C 0.5669 -0.8732 -2.4346
C 0.9638 0.5504 -2.8245
S -0.0857 1.6696 -1.8353
C -0.7572 0.3219 -0.8048
H -1.3188 -0.3747 3.1859
H -2.9739 -0.7913 2.7069
H -2.4759 0.9107 2.7510
H 0.0707 1.2344 2.4360
H 0.8414 1.7635 0.9483
H 2.0617 -0.1966 1.9330
H 0.5940 -1.1576 1.8252
H 2.0936 0.1199 -0.4965
H 2.0580 -1.5984 -0.1374
H -0.2940 -1.7653 -0.6531
H 1.3708 -1.5779 -2.6532
H -0.3115 -1.1743 -3.0070
H 2.0099 0.7514 -2.6014
H 0.7927 0.7489 -3.8794
H -1.7344 0.0391 -1.1954

Vibrational wavenumbers, cm⁻¹: 93, 109, 135, 156, 200, 222, 243, 284, 332, 338, 353, 395, 420, 494, 532, 567, 625, 638, 707, 730, 808, 837, 862, 901, 919, 956, 958, 974, 1009, 1040, 1063, 1076, 1094, 1099, 1131, 1168, 1179, 1184, 1206, 1230, 1235, 1242, 1297, 1300, 1304, 1320, 1351, 1361, 1364, 1388, 1400, 1412, 1477, 1486, 1490, 1493, 1501, 1510, 1513, 1520, 3033, 3035, 3038, 3044, 3055, 3067, 3069, 3077, 3083, 3092, 3094, 3110, 3118, 3126, 3153
Zero-point energy: 6.349 eV
Entropy at 298.15 K (vibrations below 60 cm^-1 counted as 60): 430.9 J/(mol K)
Rotational constants (GHz): 1.376, 0.695, 0.583

**CO[C@@]1(F)CCC[C@@H]2CCS[C@H]21, C9H15FOS**

27
CO[C@@]1(F)CCC[C@@H]2CCS[C@H]21
C 1.1176 -0.8811 -2.7837
O 0.5496 -1.0180 -1.4898
C 1.2175 -0.3728 -0.4714
F 2.4855 -0.9403 -0.3360
C 1.4152 1.1232 -0.6919
C 0.0790 1.8640 -0.7196
C -0.7413 1.6002 0.5448
C -0.9137 0.1020 0.7378
C -1.6542 -0.3747 1.9746
C -1.5387 -1.8974 1.9544
S 0.1350 -2.2905 1.3218
C 0.4515 -0.5730 0.8208
H 0.6290 -1.6253 -3.4040
H 2.1889 -1.0749 -2.7644
H 0.9286 0.1095 -3.2004
H 1.9786 1.2842 -1.6103
H 2.0340 1.4900 0.1281
H 0.2588 2.9321 -0.8423
H -0.4959 1.5340 -1.5883
H -1.7142 2.0886 0.4699
H -0.2316 2.0247 1.4153
H -1.4205 -0.3080 -0.1415
H -2.6984 -0.0598 1.9799
H -1.1724 0.0276 2.8691
H -1.6538 -2.3405 2.9403
H -2.2789 -2.3318 1.2849
H 1.0448 -0.0921 1.6021

Vibrational wavenumbers, cm⁻¹: 80, 97, 122, 165, 181, 203, 229, 267, 328, 351, 387, 398, 418, 476, 502, 536, 580, 639, 696, 757, 794, 847, 876, 896, 915, 945, 987, 998, 1013, 1047, 1075, 1086, 1105, 1123, 1145, 1167, 1170, 1183, 1194, 1236, 1238, 1250, 1283, 1294, 1319, 1334, 1352, 1359, 1374, 1382, 1393, 1409, 1478, 1488, 1492, 1493, 1502, 1505, 1514, 1520, 3018, 3028, 3031, 3036, 3038, 3048, 3061, 3066, 3078, 3091, 3093, 3108, 3112, 3127, 3156
Zero-point energy: 6.341 eV
Entropy at 298.15 K (vibrations below 60 cm^-1 counted as 60): 436.2 J/(mol K)
Rotational constants (GHz): 1.167, 0.762, 0.569

**CO[C@@]1(F)CCC[C@H]2CCS[C@@H]21, C9H15FOS**

27
CO[C@@]1(F)CCC[C@H]2CCS[C@@H]21
C 2.2484 1.5341 2.2483
O 1.9452 0.5173 1.3032
C 0.6421 0.4865 0.8502
F -0.1990 0.2047 1.9271
C 0.1525 1.7945 0.2347
C -1.2401 1.6604 -0.3838
C -1.3326 0.4951 -1.3695
C -0.8909 -0.7804 -0.6720
C -0.8823 -2.0714 -1.4710
C -0.2638 -3.1147 -0.5425
S 1.0681 -2.2677 0.3876
C 0.5400 -0.6228 -0.1755
H 1.5149 1.5520 3.0528
H 3.2221 1.2821 2.6554
H 2.3028 2.5148 1.7744
H 0.1425 2.5652 1.0045
H 0.8801 2.0893 -0.5246
H -1.5057 2.5984 -0.8720
H -1.9646 1.5014 0.4171
H -0.6918 0.6799 -2.2377
H -2.3556 0.3970 -1.7372
H -1.5256 -0.9325 0.2074
H -1.8825 -2.3700 -1.7871
H -0.2645 -1.9484 -2.3640
H 0.1637 -3.9565 -1.0811
H -1.0036 -3.4883 0.1636
H 1.1802 -0.3201 -1.0081

Vibrational wavenumbers, cm⁻¹: 82, 108, 116, 164, 181, 199, 222, 273, 318, 335, 376, 407, 424, 479, 497, 536, 565, 647, 696, 765, 792, 846, 878, 898, 917, 936, 986, 994, 1010, 1047, 1072, 1094, 1105, 1129, 1154, 1165, 1182, 1186, 1189, 1232, 1247, 1256, 1282, 1294, 1312, 1320, 1352, 1360, 1380, 1390, 1396, 1410, 1477, 1484, 1489, 1494, 1502, 1505, 1513, 1518, 3014, 3023, 3034, 3036, 3043, 3044, 3049, 3064, 3075, 3091, 3092, 3107, 3114, 3126, 3155
Zero-point energy: 6.339 eV
Entropy at 298.15 K (vibrations below 60 cm^-1 counted as 60): 436.5 J/(mol K)
Rotational constants (GHz): 1.186, 0.773, 0.531